Computed positions (Å), a molecule relaxed and distorted. Atoms in the order of the SMILES, hydrogens last

# NC(=O)[C@@H]1CC[C@H](CF)C1=O

Relaxed:
21
positions
N 2.713 -0.862 0.180
C 1.741 -0.781 -0.761
O 1.935 -0.438 -1.908
C 0.357 -1.229 -0.265
C -0.742 -0.944 -1.281
C -1.210 0.475 -0.933
C -1.199 0.504 0.595
C -1.059 1.855 1.249
F 0.089 2.476 0.776
C -0.043 -0.421 0.964
O 0.487 -0.481 2.049
H 2.450 -0.923 1.149
H 3.607 -0.468 -0.055
H 0.449 -2.278 0.020
H -1.561 -1.653 -1.144
H -0.372 -1.025 -2.298
H -0.487 1.197 -1.314
H -2.185 0.714 -1.351
H -2.107 0.031 0.986
H -1.905 2.499 1.012
H -0.958 1.751 2.329

1698 meV higher:
21
positions
N 2.683 -0.830 0.191
C 1.801 -0.833 -0.762
O 1.916 -0.430 -1.922
C 0.357 -1.210 -0.379
C -0.813 -0.955 -1.372
C -1.246 0.496 -0.925
C -1.175 0.540 0.550
C -1.001 1.841 1.207
F -0.015 2.476 0.737
C -0.003 -0.380 0.930
O 0.409 -0.538 1.961
H 2.509 -0.965 1.209
H 3.591 -0.419 -0.035
H 0.445 -2.300 0.004
H -1.586 -1.617 -1.188
H -0.301 -0.956 -2.306
H -0.457 1.180 -1.394
H -2.175 0.739 -1.375
H -2.113 0.037 1.047
H -1.865 2.492 1.013
H -0.952 1.760 2.315